Calculated electron affinities of radicals (gas phase, 298.15 K, ±0.5 kcal/mol):

radical: anion, electron affinity (kcal/mol)
N#C[CH]OC(=O)NCS: N#C[CH-]OC(=O)NCS, 40.5
N#CCOC(=O)[N]CS: N#CCOC(=O)[N-]CS, 81.9
N#CCOC(=O)NC[S]: N#CCOC(=O)NC[S-], 64.4